Calculated geometry (isolated molecules, Å, at the energy minimum):

16
C5H9NS
H 0.18 -1.65 0.16
H 0.94 0.20 -1.56
C -1.33 -0.38 -0.84
H -2.26 -1.79 0.60
H -0.20 1.29 0.98
H -1.44 -1.08 -1.66
N 1.71 0.64 -1.09
H 2.54 0.90 -1.61
C 0.42 0.40 0.93
H 0.67 0.13 1.95
S 2.98 1.44 1.06
H -2.27 -0.05 1.15
H -1.46 0.66 -1.11
C -1.83 -0.81 0.51
C 1.71 0.80 0.24
C -0.35 -0.71 0.26

Structure: NC(=S)CC1CC1

13
C3H4F3NOS
H -1.62 -0.63 -0.93
S 0.52 1.66 -2.60
H 0.63 1.42 0.34
F 0.42 0.37 2.60
F -0.49 -1.57 2.47
H 1.55 0.06 -0.34
C 0.55 0.46 -0.16
H -1.78 0.07 -2.52
F 1.53 -1.26 1.77
C 0.31 -0.72 1.85
O -0.21 -0.46 0.64
N -1.28 -0.03 -1.65
C -0.14 0.65 -1.49

Structure: NC(=S)COC(F)(F)F